**Reaction energies (computed, gas phase, 298.15 K, machine-learned potential, ±3 kJ/mol)**

| reaction | heat of reaction (kJ/mol) | Gibbs energy of reaction (kJ/mol) |
| --- | --- | --- |
| ON1CCN(F)CC1 + ClCl (chlorine) → ON1CCN(F)CC1Cl + Cl (hydrogen chloride) | -127 | -126 |
| ON1CCN(F)CC1 + ClCl (chlorine) → ON1CCN(F)C(Cl)C1 + Cl (hydrogen chloride) | -119 | -117 |
| CC(=O)CC(C)=NO + CO (methanol) → COC(C)(O)CC(C)=NO | -44 | 11 |
| CC(=O)CC(C)=NO + ClCl (chlorine) → CC(=O)CC(CCl)=NO + Cl (hydrogen chloride) | -112 | -111 |